A distorted molecule: calculated positions (pm) and forces (nN, ±0.014); atoms in the order of the SMILES, hydrogens last

C#C[C@@H](N)C(=O)NCc1ccncc1

Energy above the relaxed shape: 51 zJ

{"atoms": ["C", "C", "C", "N", "C", "O", "N", "C", "C", "C", "C", "N", "C", "C", "H", "H", "H", "H", "H", "H", "H", "H", "H", "H", "H"],
 "positions": [[-204.7, 15.4, -385.6], [-117.6, 69.8, -322.7], [-18.5, 141.9, -242.3], [-75.5, 250.1, -161.8], [61.6, 42.7, -156.0], [96.4, -65.4, -199.6], [92.0, 89.0, -33.1], [161.6, 3.0, 55.5], [80.1, -69.5, 154.7], [-8.0, -165.5, 105.2], [-87.1, -236.2, 194.6], [-84.5, -218.2, 327.3], [0.2, -126.3, 373.5], [83.6, -50.1, 292.2], [-280.0, -34.5, -441.4], [55.5, 186.0, -309.6], [-164.7, 220.2, -124.1], [-94.9, 329.8, -220.9], [53.6, 178.7, -8.1], [232.7, 76.1, 118.5], [230.2, -57.9, 3.2], [-14.0, -185.0, -1.0], [-155.9, -311.4, 158.6], [1.7, -112.5, 480.9], [150.0, 23.0, 336.2]],
 "forces": [[-0.058, -0.041, -0.03], [0.025, 0.034, 0.02], [0.105, -0.018, -0.096], [-0.001, 0.0, 0.026], [-0.37, 0.318, -0.452], [-0.046, 0.013, 0.029], [-0.992, -0.514, -1.573], [4.338, 5.538, 5.012], [-1.377, -1.36, -0.269], [-0.367, -0.322, 0.424], [-0.04, -0.031, 0.024], [0.006, 0.009, -0.05], [0.002, -0.026, -0.115], [0.229, 0.217, -0.133], [0.021, 0.013, 0.007], [-0.029, 0.001, 0.01], [0.012, 0.006, -0.006], [0.01, -0.008, 0.022], [0.065, -0.068, 0.254], [-2.025, -2.39, -1.88], [0.488, -1.358, -1.221], [0.019, 0.006, 0.015], [-0.047, -0.047, -0.002], [0.005, 0.013, -0.002], [0.024, 0.018, -0.02]]}